# Conformers, calculated (isolated molecules, atoms numbered as in the SMILES, hydrogens last, ±0.4 kJ/mol)

## ClCO[C@H]1C[C@@H]2CCC[C@H]2CN1

conformer: shape | energy above the lowest (kJ/mol)
1: Cl1-C2-O3-C4 77°; C2-O3-C4-C5 150°; O3 on C4 axial; C7 on C6 equatorial; C9 on C10 equatorial | 0.00
2: Cl1-C2-O3-C4 -73°; C2-O3-C4-C5 174°; O3 on C4 axial; C7 on C6 equatorial; C9 on C10 equatorial | 2.32
3: Cl1-C2-O3-C4 75°; C2-O3-C4-C5 91°; O3 on C4 axial; C7 on C6 equatorial; C9 on C10 equatorial | 2.97
4: Cl1-C2-O3-C4 -74°; C2-O3-C4-C5 124°; O3 on C4 axial; C7 on C6 equatorial; C9 on C10 equatorial | 5.38
5: Cl1-C2-O3-C4 -95°; C2-O3-C4-C5 69°; O3 on C4 axial; C7 on C6 equatorial; C9 on C10 equatorial | 5.83

## ClCOC1CCCC1

1: Cl1-C2-O3-C4 -74°; C2-O3-C4-C5 169° | 0.00
2: Cl1-C2-O3-C4 69°; C2-O3-C4-C5 63° | 2.88
3: Cl1-C2-O3-C4 -74°; C2-O3-C4-C5 96° | 4.90
4: Cl1-C2-O3-C4 -71°; C2-O3-C4-C5 98° | 15.03
5: Cl1-C2-O3-C4 179°; C2-O3-C4-C5 80° | 17.16

## ClCc1nnno1

1: Cl1-C2-C3-N4 -112° | 0.00
2: Cl1-C2-C3-N4 0° | 6.33